A distorted molecule: calculated positions (Å), relaxed positions (Å), forces (meV/Å, ±9) and work on the way back, half of force times distance (meV); atoms in the order of the SMILES, hydrogens last

CC(=O)CC/C=C/CCl

20
positions, relaxed positions, forces, work
C 0.430 1.010 -3.055 0.473 1.004 -3.054 1107 169 -710 23
C -0.343 0.293 -1.989 -0.318 0.271 -2.003 6352 -2034 -901 108
O -1.461 0.447 -1.811 -1.494 0.495 -1.815 -6250 1078 1080 127
C 0.483 -0.792 -1.204 0.435 -0.770 -1.200 -3275 1192 128 92
C -0.373 -1.341 -0.032 -0.362 -1.330 -0.026 1679 839 -272 13
C -0.565 -0.286 1.026 -0.577 -0.304 1.041 -419 -767 -1332 -1
C -0.042 -0.396 2.217 -0.042 -0.371 2.260 456 796 3171 78
C -0.270 0.700 3.310 -0.250 0.680 3.290 1275 -1183 -2464 49
Cl 1.302 1.457 3.687 1.313 1.469 3.710 130 169 117 3
H -0.211 1.660 -3.659 -0.184 1.649 -3.630 176 -137 243 7
H 1.259 1.580 -2.603 1.247 1.603 -2.574 -437 62 -26 3
H 0.978 0.302 -3.720 0.976 0.297 -3.713 -629 252 418 1
H 1.347 -0.311 -0.881 1.377 -0.333 -0.859 1716 518 722 28
H 0.707 -1.535 -1.915 0.708 -1.568 -1.896 465 -1046 -812 10
H 0.191 -2.182 0.350 0.170 -2.185 0.393 -87 -220 457 11
H -1.306 -1.694 -0.393 -1.325 -1.682 -0.398 -856 -242 -424 8
H -1.176 0.568 0.779 -1.190 0.550 0.774 -60 130 -115 0
H 0.572 -1.253 2.548 0.581 -1.212 2.542 -363 489 -376 10
H -0.629 0.306 4.210 -0.629 0.275 4.225 -566 -585 1210 18
H -0.914 1.454 2.918 -0.912 1.463 2.935 -414 522 -114 1

Sum of the work: 589 meV. Energy above the relaxed shape: 579 meV